Calculated enthalpies of isomers (gas phase, 298.15 K, machine-learned potential, ±1.1 kJ/mol)

C14H15N3O3S2

{"isomer": "C(#C[C@@]12CO[C@@H]1CCCO2)[C@@H]1O[C@H](/N=N/c2cscn2)CS1", "enthalpy_above_the_lowest_of_these_kj_per_mol": 0}
{"isomer": "C(#C[C@@]12CO[C@@H]1CCCO2)[C@H]1O[C@@H](/N=N/c2cscn2)CS1", "enthalpy_above_the_lowest_of_these_kj_per_mol": 15}
{"isomer": "C(#C[C@@]12CO[C@H]1CCCO2)[C@@H]1O[C@H](/N=N/c2cscn2)CS1", "enthalpy_above_the_lowest_of_these_kj_per_mol": 80}

C9H7FN2

{"isomer": "N#Cc1ccc([C@@H]2N[C@H]2F)cc1", "enthalpy_above_the_lowest_of_these_kj_per_mol": 0}
{"isomer": "N#Cc1ccc([C@@H]2N[C@@H]2F)cc1", "enthalpy_above_the_lowest_of_these_kj_per_mol": 1}